Relaxed molecules: calculated positions (Å); atoms in the order of the SMILES, hydrogens last

COC(=O)[C@H]1O[C@H]1c1ccc(N)cc1

| atom | x (Å) | y (Å) | z (Å) |
| --- | --- | --- | --- |
| C1 | -0.579 | 2.785 | 2.559 |
| O2 | -1.504 | 1.816 | 2.055 |
| C3 | -1.537 | 1.729 | 0.716 |
| O4 | -0.884 | 2.410 | -0.026 |
| C5 | -2.497 | 0.656 | 0.317 |
| O6 | -2.664 | 0.429 | -1.069 |
| C7 | -2.007 | -0.586 | -0.320 |
| C8 | -0.580 | -0.867 | -0.607 |
| C9 | 0.021 | -1.979 | -0.018 |
| C10 | 1.357 | -2.273 | -0.248 |
| C11 | 2.122 | -1.461 | -1.088 |
| N12 | 3.480 | -1.718 | -1.279 |
| C13 | 1.515 | -0.356 | -1.689 |
| C14 | 0.180 | -0.062 | -1.451 |
| H15 | 0.434 | 2.527 | 2.258 |
| H16 | -0.681 | 2.750 | 3.637 |
| H17 | -0.823 | 3.773 | 2.180 |
| H18 | -3.397 | 0.607 | 0.918 |
| H19 | -2.618 | -1.466 | -0.141 |
| H20 | -0.561 | -2.627 | 0.625 |
| H21 | 1.811 | -3.135 | 0.222 |
| H22 | 3.742 | -2.680 | -1.150 |
| H23 | 3.852 | -1.349 | -2.139 |
| H24 | 2.096 | 0.280 | -2.344 |
| H25 | -0.279 | 0.798 | -1.915 |

CCCOC(=O)CC=O

| atom | x (Å) | y (Å) | z (Å) |
| --- | --- | --- | --- |
| C1 | 2.013 | -0.219 | 1.145 |
| C2 | 1.839 | -0.456 | -0.347 |
| C3 | 0.691 | -1.391 | -0.665 |
| O4 | -0.564 | -0.871 | -0.176 |
| C5 | -1.141 | 0.057 | -0.947 |
| O6 | -0.734 | 0.416 | -2.020 |
| C7 | -2.371 | 0.610 | -0.278 |
| C8 | -2.016 | 1.654 | 0.754 |
| O9 | -0.890 | 1.995 | 1.013 |
| H10 | 2.166 | -1.160 | 1.675 |
| H11 | 1.134 | 0.269 | 1.562 |
| H12 | 2.873 | 0.419 | 1.339 |
| H13 | 2.742 | -0.903 | -0.769 |
| H14 | 1.679 | 0.487 | -0.869 |
| H15 | 0.602 | -1.563 | -1.736 |
| H16 | 0.804 | -2.341 | -0.148 |
| H17 | -2.935 | -0.179 | 0.220 |
| H18 | -3.014 | 1.072 | -1.027 |
| H19 | -2.878 | 2.105 | 1.273 |